Calculated geometry (gas phase, Å, at the energy minimum)

13
C5H5NS2
S -2.79 1.96 0.96
C 0.26 -0.21 0.03
S 0.19 0.37 -1.60
C -1.47 1.15 0.13
C -1.16 1.33 -1.19
C 1.24 -1.18 0.49
H 2.32 -1.46 -1.30
N -0.66 0.28 0.81
H -1.65 1.96 -1.91
H -2.54 1.36 2.13
H 1.14 -1.44 1.54
C 2.21 -1.71 -0.26
H 2.91 -2.42 0.16
SMILES: C=Cc1nc(S)cs1